## Bond strengths (computed, isolated molecules, 298.15 K, some bonds left out, ±0.02 eV)

### CS(=O)(=O)C(=O)C1CO1

bond	radicals formed	bond dissociation enthalpy (eV)
C-H	[CH2]S(=O)(=O)C(=O)C1CO1 + [H]	4.556
C-H	CS(=O)(=O)C(=O)C1[CH]O1 + [H]	4.543
C-H	CS(=O)(=O)C(=O)[C]1CO1 + [H]	4.115
C-S	[CH3] + O=C(C1CO1)[S](=O)=O	2.973
C-S	C[S](=O)=O + O=[C]C1CO1	2.492

### CSC(=O)C1CO1

bond	radicals formed	bond dissociation enthalpy (eV)
C-H	CSC(=O)C1[CH]O1 + [H]	4.526
C-H	CSC(=O)[C]1CO1 + [H]	4.376
C-H	[CH2]SC(=O)C1CO1 + [H]	4.217
C-C	CS[C]=O + [CH]1CO1	3.796
C-S	[CH3] + O=C([S])C1CO1	3.359
C-S	C[S] + O=[C]C1CO1	3.335

### NC(=O)C(=O)C1CO1

bond	radicals formed	bond dissociation enthalpy (eV)
N-H	[NH]C(=O)C(=O)C1CO1 + [H]	5.097
C-H	NC(=O)C(=O)C1[CH]O1 + [H]	4.518
C-N	[NH2] + O=[C]C(=O)C1CO1	4.323
C-H	NC(=O)C(=O)[C]1CO1 + [H]	4.054
C-C	NC(=O)[C]=O + [CH]1CO1	3.964
C-C	N[C]=O + O=[C]C1CO1	3.440

### O=C(B(O)O)C1CO1

bond	radicals formed	bond dissociation enthalpy (eV)
B-O	O=C([B]O)C1CO1 + [OH]	6.542
O-H	[O]B(O)C(=O)C1CO1 + [H]	4.740
C-H	O=C(B(O)O)C1[CH]O1 + [H]	4.461
C-H	O=C(B(O)O)[C]1CO1 + [H]	4.006
C-B	O=[C]C1CO1 + O[B]O	4.001
C-C	O=[C]B(O)O + [CH]1CO1	3.591

### O=C(C(F)F)C1CO1

bond	radicals formed	bond dissociation enthalpy (eV)
C-F	O=C([CH]F)C1CO1 + [F]	4.620
C-H	O=C(C(F)F)C1[CH]O1 + [H]	4.529
C-H	O=C([C]1CO1)C(F)F + [H]	4.134
C-H	O=C([C](F)F)C1CO1 + [H]	4.051
C-C	O=[C]C(F)F + [CH]1CO1	3.877
C-C	O=[C]C1CO1 + F[CH]F	3.531

### O=C(C1CCC1)C1CO1

bond	radicals formed	bond dissociation enthalpy (eV)
C-H	O=C(C1CCC1)C1[CH]O1 + [H]	4.508
C-H	O=C(C1[CH]CC1)C1CO1 + [H]	4.363
C-H	O=C(C1C[CH]C1)C1CO1 + [H]	4.341
C-H	O=C([C]1CO1)C1CCC1 + [H]	4.233
C-H	O=C([C]1CCC1)C1CO1 + [H]	3.922
C-C	O=[C]C1CCC1 + [CH]1CO1	3.849
C-C	O=[C]C1CO1 + [CH]1CCC1	3.773

### O=C(C1CO1)C(F)(F)F

bond	radicals formed	bond dissociation enthalpy (eV)
C-F	O=C([C](F)F)C1CO1 + [F]	5.036
C-H	O=C(C1[CH]O1)C(F)(F)F + [H]	4.535
C-H	O=C([C]1CO1)C(F)(F)F + [H]	4.131
C-C	O=[C]C(F)(F)F + [CH]1CO1	3.900
C-C	O=[C]C1CO1 + F[C](F)F	3.609

### O=C(C1CO1)C1CO1

bond	radicals formed	bond dissociation enthalpy (eV)
C-H	O=C(C1[CH]O1)C1CO1 + [H]	4.518
C-H	O=C([C]1CO1)C1CO1 + [H]	4.204
C-C	O=[C]C1CO1 + [CH]1CO1	3.851